Electron affinities of radicals, calculated (isolated molecules, 298.15 K, ±3 kJ/mol)

radical: anion | electron affinity (kJ/mol)
CP(C)C1CCCC(C(=O)[N]c2ccncn2)N1: CP(C)C1CCCC(C(=O)[N-]c2ccncn2)N1 | 357.9
CP(C)C1CCCC(C(=O)Nc2ccncn2)[N]1: CP(C)C1CCCC(C(=O)Nc2ccncn2)[N-]1 | 205.7
CP(C)C1CCCC([NH])C1: CP(C)C1CCCC([NH-])C1 | 98.1